## Conformers (calculated, gas phase, atoms numbered as in the SMILES, hydrogens last, machine-learned potential, ±0.4 kJ/mol)

### O=C1NC(=O)[C@H](c2ccncc2)[C@H]1CCO

| conformer | shape | energy above the lowest (kJ/mol) |
| --- | --- | --- |
| 1 | C4-C6-C7-C8 143°; C6-C13-C14-C15 50°; C13-C14-C15-O16 44°; C14-C15-O16-H28 58° | 0.0 |
| 2 | C4-C6-C7-C8 -42°; C6-C13-C14-C15 -170°; C13-C14-C15-O16 -81°; C14-C15-O16-H28 57°; hydrogen bond O16-H···O1 1.89 Å | 0.7 |
| 3 | C4-C6-C7-C8 140°; C6-C13-C14-C15 79°; C13-C14-C15-O16 -54°; C14-C15-O16-H28 176° | 3.7 |
| 4 | C4-C6-C7-C8 -65°; C6-C13-C14-C15 -74°; C13-C14-C15-O16 65°; C14-C15-O16-H28 -173° | 3.8 |
| 5 | C4-C6-C7-C8 -33°; C6-C13-C14-C15 171°; C13-C14-C15-O16 44°; C14-C15-O16-H28 -85°; hydrogen bond O16-H···O1 2.16 Å | 4.7 |

### O=C1NC(=O)[C@H](c2ccncc2)[C@@H]1CCO

| conformer | shape | energy above the lowest (kJ/mol) |
| --- | --- | --- |
| 1 | C4-C6-C7-C8 -22°; C6-C13-C14-C15 -168°; C13-C14-C15-O16 -46°; C14-C15-O16-H28 84°; hydrogen bond O16-H···O1 2.16 Å | 0.0 |
| 2 | C4-C6-C7-C8 -49°; C6-C13-C14-C15 167°; C13-C14-C15-O16 82°; C14-C15-O16-H28 -55°; hydrogen bond O16-H···O1 1.88 Å | 1.9 |
| 3 | C4-C6-C7-C8 131°; C6-C13-C14-C15 86°; C13-C14-C15-O16 -56°; C14-C15-O16-H28 -178° | 4.0 |
| 4 | C4-C6-C7-C8 134°; C6-C13-C14-C15 163°; C13-C14-C15-O16 -62°; C14-C15-O16-H28 173° | 4.0 |
| 5 | C4-C6-C7-C8 -52°; C6-C13-C14-C15 159°; C13-C14-C15-O16 -61°; C14-C15-O16-H28 -73° | 7.1 |

### O=C[C@H]1C(=O)NC(=O)[C@H]1Br

| conformer | shape | energy above the lowest (kJ/mol) |
| --- | --- | --- |
| 1 | O1-C2-C3-C4 157° | 0.0 |
| 2 | O1-C2-C3-C4 -19° | 4.7 |

### O=C[C@H]1C(=O)NC(=O)[C@H]1C(=O)O

| conformer | shape | energy above the lowest (kJ/mol) |
| --- | --- | --- |
| 1 | O1-C2-C3-C4 -79°; C7-C9-C10-O11 156°; C9-C10-O12-H17 10°; hydrogen bond O12-H···O8 1.85 Å | 0.0 |
| 2 | O1-C2-C3-C4 -150°; C7-C9-C10-O11 67°; C9-C10-O12-H17 178° | 2.1 |
| 3 | O1-C2-C3-C4 -145°; C7-C9-C10-O11 -115°; C9-C10-O12-H17 180° | 6.1 |

### O=C[C@H]1C(=O)NC(=O)[C@@H]1C(F)F

| conformer | shape | energy above the lowest (kJ/mol) |
| --- | --- | --- |
| 1 | O1-C2-C3-C4 -123°; C7-C9-C10-F11 180° | 0.0 |
| 2 | O1-C2-C3-C4 -129°; C7-C9-C10-F11 -55° | 12.5 |

### O=C[C@H]1C(=O)NC(=O)[C@H]1C1CCC1

| conformer | shape | energy above the lowest (kJ/mol) |
| --- | --- | --- |
| 1 | O1-C2-C3-C4 -172°; C7-C9-C10-C11 54° | 0.0 |
| 2 | O1-C2-C3-C4 135°; C7-C9-C10-C11 -66° | 2.3 |
| 3 | O1-C2-C3-C4 153°; C7-C9-C10-C11 46° | 3.5 |
| 4 | O1-C2-C3-C4 -172°; C7-C9-C10-C11 -47° | 5.3 |
| 5 | O1-C2-C3-C4 -18°; C7-C9-C10-C11 44° | 7.5 |